Enthalpies of isomers, computed (isolated molecules, 298.15 K)

C15H28N2S (±0.8 kcal/mol):

| isomer | ΔH relative to the lowest isomer listed (kcal/mol) |
| --- | --- |
| NC[C@@H]1C[C@@H]2SCCC[C@H]2C[C@]2(N)CCCC[C@H]12 | 0.0 |
| C1CC[C@@H](CN[C@@H]2CC[C@H]3SCCC[C@H]3C2)NC1 | 6.0 |
| C1CNCC[C@@H](NC[C@@H]2CCC[C@@H]3CSC[C@@H]32)C1 | 12.0 |
| CC[C@@H]1CCC[C@@H]2[C@@H](NC)CN[C@@H]3CSCC[C@@]123 | 12.5 |
| C1CSCC[C@@H](CC[C@]23CCCN[C@H]2CCN3)C1 | 13.0 |
| C1CCC[C@@]23NCCC[C@H]2SCNCC[C@@H]3CC1 | 26.0 |

C6H13NOS (±0.19 kcal/mol):

| isomer | ΔH relative to the lowest isomer listed (kcal/mol) |
| --- | --- |
| C[C@H]1[C@H](CN)SC[C@@H]1O | 0.0 |
| C[C@@H]1[C@H](CN)SC[C@@H]1O | 0.4 |
| C[C@@H]1[C@H](O)CS[C@H]1CN | 2.2 |
| C[C@@H]1[C@@H](O)CS[C@@H]1CN | 4.5 |

C12H14O4 (±0.3 kcal/mol):

| isomer | ΔH relative to the lowest isomer listed (kcal/mol) |
| --- | --- |
| C=C[C@@H](CC(=O)O)OC/C=C/c1ccco1 | 0.0 |
| C=C[C@@H](CC(=O)O)OC/C=C\c1ccco1 | 1.2 |

C7H6BN3O2 (±0.6 kcal/mol):

| isomer | ΔH relative to the lowest isomer listed (kcal/mol) |
| --- | --- |
| OB(O)c1nccc2nccnc12 | 0.0 |
| C=Cc1cc(C#N)nc(B(O)O)n1 | 16.6 |

C5H9F2NO2 (±0.2 kcal/mol):

| isomer | ΔH relative to the lowest isomer listed (kcal/mol) |
| --- | --- |
| OCC/C(CC(F)F)=N/O | 0.0 |
| OCC/C(CC(F)F)=N\O | 1.8 |

C12H13ClS (±0.2 kcal/mol):

| isomer | ΔH relative to the lowest isomer listed (kcal/mol) |
| --- | --- |
| C=C[C@@H](S/C=C\C)c1ccc(Cl)cc1 | 0.0 |
| C=C[C@@H](S/C=C/C)c1ccc(Cl)cc1 | 0.2 |

C10H11N (±0.5 kcal/mol):

| isomer | ΔH relative to the lowest isomer listed (kcal/mol) |
| --- | --- |
| C1=C(c2ccncc2)CCC1 | 0.0 |
| c1cnc2c(c1)[C@@H]1CC[C@@H]1C2 | 4.2 |
| C=Cc1cccnc1C1CC1 | 22.1 |
| C=Cc1cnccc1C1CC1 | 24.6 |
| C#Cc1ccnc(C(C)C)c1 | 26.0 |
| C#CCc1ccc(CC=C)[nH]1 | 46.7 |

C5H9NO2 (±0.18 kcal/mol):

| isomer | ΔH relative to the lowest isomer listed (kcal/mol) |
| --- | --- |
| CC(=O)N[C@@H]1O[C@H]1C | 0.0 |
| CC(=O)N[C@@H]1O[C@@H]1C | 0.8 |